# Reaction enthalpies from bond strengths (computed, isolated molecules, 298.15 K, bond dissociation enthalpies in kJ/mol, from a machine-learned potential, ±2 kJ/mol)

NNc1cncnc1 + Cl → NNc1cncnc1Cl + [H][H]
Broken: C-H in NNc1cncnc1 441, Cl-H in Cl 431
Formed: C-Cl in NNc1cncnc1Cl 387, H-H in [H][H] 435
ΔH = 872 - 822 = 50 kJ/mol

NNc1cnco1 + Cl → Clc1cnco1 + NN
Broken: C-N in NNc1cnco1 385, Cl-H in Cl 431
Formed: C-Cl in Clc1cnco1 424, N-H in NN 344
ΔH = 816 - 768 = 48 kJ/mol